Vibrations, calculated (gas phase, harmonic):

C=C[C@@H](c1cnno1)[C@@H](C)N(O)B(O)O, C7H12BN3O4

Harmonic vibrations (cm^-1): 26, 36, 43, 71, 96, 113, 161, 171, 191, 224, 255, 263, 309, 316, 357, 387, 417, 458, 469, 494, 528, 583, 601, 621, 656, 678, 690, 722, 749, 814, 829, 884, 944, 954, 978, 984, 1028, 1033, 1037, 1045, 1052, 1096, 1108, 1158, 1180, 1200, 1250, 1281, 1294, 1324, 1368, 1378, 1389, 1398, 1422, 1438, 1448, 1468, 1496, 1509, 1527, 1613, 1685, 3060, 3064, 3076, 3139, 3142, 3147, 3172, 3237, 3296, 3747, 3847, 3888
Zero-point energy: 131.7 kcal/mol
Entropy at 298.15 K (vibrations below 60 cm^-1 counted as 60): 520.1 J/(mol K)
Rotational constants (GHz): 1.101, 0.344, 0.311

CCC(=O)CC(=O)C1CCC1, C9H14O2

Harmonic vibrations (cm^-1): 34, 36, 51, 78, 122, 140, 166, 210, 242, 286, 342, 424, 502, 548, 587, 623, 716, 749, 776, 792, 846, 892, 934, 942, 948, 969, 1008, 1013, 1036, 1067, 1099, 1124, 1140, 1164, 1210, 1228, 1246, 1257, 1259, 1264, 1280, 1284, 1296, 1392, 1397, 1424, 1462, 1476, 1486, 1493, 1502, 1508, 1519, 1751, 1776, 3028, 3056, 3062, 3063, 3070, 3073, 3076, 3079, 3123, 3133, 3134, 3137, 3144, 3149
Zero-point energy: 135.0 kcal/mol
Entropy at 298.15 K (vibrations below 60 cm^-1 counted as 60): 458.0 J/(mol K)
Rotational constants (GHz): 2.359, 0.550, 0.524